**Bond dissociation enthalpy by substituent (computed, gas phase, 298.15 K, ±2 kJ/mol)**

substituent: molecule, product, bond dissociation enthalpy (kJ/mol)
- dimethylamino: CC(C)C(CO)CN(C)C, CC(C)C([CH]O)CN(C)C + [H], 386
- dimethylphosphino: CC(C)C(CO)CP(C)C, CC(C)C([CH]O)CP(C)C + [H], 393
- 4-cyanophenyl: CC(C)C(CO)Cc1ccc(C#N)cc1, CC(C)C([CH]O)Cc1ccc(C#N)cc1 + [H], 394
- fluoro: CC(C)C(CO)CF, CC(C)C([CH]O)CF + [H], 394
- 4-methylphenyl: Cc1ccc(CC(CO)C(C)C)cc1, Cc1ccc(CC([CH]O)C(C)C)cc1 + [H], 395
- H: CC(C)C(C)CO, CC(C)C(C)[CH]O + [H], 396
- acetoxy: CC(=O)OCC(CO)C(C)C, CC(=O)OCC([CH]O)C(C)C + [H], 397
- 2-thienyl: CC(C)C(CO)Cc1cccs1, CC(C)C([CH]O)Cc1cccs1 + [H], 400
- acetamido: CC(=O)NCC(CO)C(C)C, CC(=O)NCC([CH]O)C(C)C + [H], 409

- mercapto: N=C(S)CC1CO1, N=[C]S + [CH2]C1CO1, 357
- ethyl: CCC(=N)CC1CO1, CC[C]=N + [CH2]C1CO1, 359
- H: N=CCC1CO1, [CH]=N + [CH2]C1CO1, 362
- acetyl: CC(=O)C(=N)CC1CO1, CC(=O)[C]=N + [CH2]C1CO1, 365
- amino: N=C(N)CC1CO1, N=[C]N + [CH2]C1CO1, 372
- fluoromethyl: N=C(CF)CC1CO1, N=[C]CF + [CH2]C1CO1, 372
- hydroxy: N=C(O)CC1CO1, N=[C]O + [CH2]C1CO1, 389